Reaction thermochemistry, computed (isolated molecules, 298.15 K, ±0.03 eV)

reaction: type; heat of reaction (eV)
CCC1CCC(C)C1 + ClCl (chlorine) = CCC1CCC(C)C1Cl + Cl (hydrogen chloride): chlorination of a saturated carbon; -1.429
CCC1CCC(C)C1 + ClCl (chlorine) = CCC1CCC(CCl)C1 + Cl (hydrogen chloride): chlorination of a saturated carbon; -1.270
CCC1CCC(C)C1 + C (methane) = CC (ethane) + CC1CCC(C)C1: exchange of groups with methane; 0.115
CCC1CCC(CC(=O)O)C1 + CN (methylamine) = CCC1CCC(CC(=O)NC)C1 + O (water): condensation of the acid with methylamine; -0.263
CCC1CCC(CC(=O)O)C1 + ClCl (chlorine) = CCC1CCC(CC(=O)O)C1Cl + Cl (hydrogen chloride): chlorination of a saturated carbon; -1.437
CCC1CCC(CC(=O)O)C1 + CO (methanol) = CCC1CCC(CC(=O)OC)C1 + O (water): esterification with methanol; -0.207
CCC1CCC(CC(=O)O)C1 = CCC1CCC(C)C1 + O=C=O (carbon dioxide): loss of carbon dioxide; -0.269
CCC1CCC(CC(=O)O)C1 + C (methane) = CC (ethane) + CC1CCC(CC(=O)O)C1: exchange of groups with methane; 0.113
CCC1CCC(CC(=O)O)C1 + ClCl (chlorine) = CC(Cl)C1CCC(CC(=O)O)C1 + Cl (hydrogen chloride): chlorination of a saturated carbon; -1.421
CCC1CCC(CC(=O)O)C1 + C (methane) = CC(=O)O (acetic acid) + CCC1CCC(C)C1: exchange of groups with methane; 0.125
CCC1CCC(F)C1 + ClCl (chlorine) = CCC1(Cl)CCC(F)C1 + Cl (hydrogen chloride): chlorination of a saturated carbon; -1.450
CCC1CCC(F)C1 + C (methane) = CC (ethane) + CC1CCC(F)C1: exchange of groups with methane; 0.110
CCC1CCC(F)C1 + ClCl (chlorine) = CCC1CC(F)C(Cl)C1 + Cl (hydrogen chloride): chlorination of a saturated carbon; -1.330
CCC1CCC(S)C1 + ClCl (chlorine) = CCC1CCC(S)(Cl)C1 + Cl (hydrogen chloride): chlorination of a saturated carbon; -1.349
CCC1CCC(S)C1 + C (methane) = CC (ethane) + CC1CCC(S)C1: exchange of groups with methane; 0.111
CCC1CCC(S)C1 + ClCl (chlorine) = CCC1(Cl)CCC(S)C1 + Cl (hydrogen chloride): chlorination of a saturated carbon; -1.469